Calculated proton affinities (gas phase, 298.15 K, from a machine-learned potential, ±0.02 eV):

N#CCNC(=O)OCCN

| ion formed | atom | proton affinity (eV) |
| --- | --- | --- |
| N#CCNC(=O)OCC[NH3+] | N | 9.819 |

CC(=O)OCOC(=O)c1cccc(C)c1

| ion formed | atom | proton affinity (eV) |
| --- | --- | --- |
| CC(=O)OCOC(=[OH+])c1cccc(C)c1 | O | 9.193 |
| CC(=O)OC[OH+]C(=O)c1cccc(C)c1 | O | 8.196 |

CSc1cccc(C=CCS)c1

| ion formed | atom | proton affinity (eV) |
| --- | --- | --- |
| C[SH+]c1cccc(C=CCS)c1 | S | 8.762 |
| CSc1cccc(C=CC[SH2+])c1 | S | 8.388 |

CN(C)CC=CC#N

| ion formed | atom | proton affinity (eV) |
| --- | --- | --- |
| C[NH+](C)CC=CC#N | N | 9.722 |
| CN(C)CC=CC#[NH+] | N | 8.527 |